# Enthalpies of homolysis (computed, gas phase, 298.15 K, from a machine-learned potential, ±3 kJ/mol)

## CC(=O)Oc1nc2ccc(C)cc2[nH]1

| bond | radicals formed | enthalpy of homolysis (kJ/mol) |
| --- | --- | --- |
| C-C | methyl radical, [CH3] + Cc1ccc2nc(O[C]=O)[nH]c2c1 | 401.2 |
| C-O | acetyl radical, C[C]=O + Cc1ccc2nc([O])[nH]c2c1 | 273.7 |
| C-O | CC([O])=O + Cc1ccc2n[c][nH]c2c1 | 444.0 |
| C-C | CC(=O)Oc1nc2cc[c]cc2[nH]1 + methyl radical, [CH3] | 432.4 |
| C-H | [CH2]C(=O)Oc1nc2ccc(C)cc2[nH]1 + hydrogen atom, [H] | 410.4 |
| C-H | CC(=O)Oc1nc2[c]cc(C)cc2[nH]1 + hydrogen atom, [H] | 478.8 |
| C-H | CC(=O)Oc1nc2c[c]c(C)cc2[nH]1 + hydrogen atom, [H] | 472.3 |
| C-H | [CH2]c1ccc2nc(OC(C)=O)[nH]c2c1 + hydrogen atom, [H] | 372.8 |
| C-H | CC(=O)Oc1nc2ccc(C)[c]c2[nH]1 + hydrogen atom, [H] | 475.9 |
| N-H | CC(=O)OC1=Nc2ccc(C)cc2[N]1 + hydrogen atom, [H] | 409.5 |

## CC(=O)Oc1nc2ccc(C3CC3)cc2[nH]1

| bond | radicals formed | enthalpy of homolysis (kJ/mol) |
| --- | --- | --- |
| C-C | methyl radical, [CH3] + O=[C]Oc1nc2ccc(C3CC3)cc2[nH]1 | 401.0 |
| C-O | acetyl radical, C[C]=O + [O]c1nc2ccc(C3CC3)cc2[nH]1 | 270.9 |
| C-O | CC([O])=O + [c]1nc2ccc(C3CC3)cc2[nH]1 | 443.9 |
| C-C | CC(=O)Oc1nc2cc[c]cc2[nH]1 + [CH]1CC1 | 471.1 |
| C-H | [CH2]C(=O)Oc1nc2ccc(C3CC3)cc2[nH]1 + hydrogen atom, [H] | 412.8 |
| C-H | CC(=O)Oc1nc2[c]cc(C3CC3)cc2[nH]1 + hydrogen atom, [H] | 478.6 |
| C-H | CC(=O)Oc1nc2c[c]c(C3CC3)cc2[nH]1 + hydrogen atom, [H] | 470.3 |
| C-H | CC(=O)Oc1nc2ccc([C]3CC3)cc2[nH]1 + hydrogen atom, [H] | 406.5 |
| C-H | CC(=O)Oc1nc2ccc(C3[CH]C3)cc2[nH]1 + hydrogen atom, [H] | 451.8 |
| C-H | CC(=O)Oc1nc2ccc(C3CC3)[c]c2[nH]1 + hydrogen atom, [H] | 474.7 |
| N-H | CC(=O)OC1=Nc2ccc(C3CC3)cc2[N]1 + hydrogen atom, [H] | 404.9 |